Isomers (calculated, gas phase, 298.15 K)

C10H12ClNO (±0.2 kcal/mol):

| isomer | ΔH relative to the lowest isomer listed (kcal/mol) |
| --- | --- |
| NCCO/C=C/c1ccc(Cl)cc1 | 0.0 |
| NCCO/C=C\c1ccc(Cl)cc1 | 0.1 |

C14H24O2 (±0.3 kcal/mol):

| isomer | ΔH relative to the lowest isomer listed (kcal/mol) |
| --- | --- |
| OCC[C@]12CCCC[C@@H]3CCOC[C@@]31CC2 | 0.0 |
| OCC[C@]12CCCC[C@H]3CCOC[C@@]31CC2 | 2.0 |
| OCC[C@]12CCCC[C@H]3CCOC[C@]31CC2 | 8.9 |
| OCC[C@]12CCCC[C@@H]3CCOC[C@]31CC2 | 29.8 |

C2H3ClS (±0.14 kcal/mol):

| isomer | ΔH relative to the lowest isomer listed (kcal/mol) |
| --- | --- |
| S/C=C\Cl | 0.0 |
| S/C=C/Cl | 2.6 |

C9H11NO3Si (±0.2 kcal/mol):

| isomer | ΔH relative to the lowest isomer listed (kcal/mol) |
| --- | --- |
| O=[N+]([O-])c1ccc(/C=C(\O)C[SiH3])cc1 | 0.0 |
| O=[N+]([O-])c1ccc(/C=C(/O)C[SiH3])cc1 | 1.0 |

C16H23N3O (±0.9 kcal/mol):

| isomer | ΔH relative to the lowest isomer listed (kcal/mol) |
| --- | --- |
| CN(C)[C@]12CCCN[C@H]1C[C@@H]2NC(=O)c1ccccc1 | 0.0 |
| c1cc2c(c(OC[C@]34CC[C@H]3NCNC4)c1)CCNC2 | 16.2 |

C13H12O2 (±0.2 kcal/mol):

| isomer | ΔH relative to the lowest isomer listed (kcal/mol) |
| --- | --- |
| C#Cc1cccc(/C=C/COC(C)=O)c1 | 0.0 |
| C#Cc1cccc(/C=C\COC(C)=O)c1 | 1.7 |

C15H14N8 (±0.3 kcal/mol):

| isomer | ΔH relative to the lowest isomer listed (kcal/mol) |
| --- | --- |
| C(=N\c1cnc2cncnc2c1)/[C@H]1NCC[C@H]2c3n[nH]nc3[C@@H]12 | 0.0 |
| C(=N/c1cnc2cncnc2c1)/[C@H]1NCC[C@H]2c3n[nH]nc3[C@@H]12 | 3.2 |
| C(=N/c1cnc2cncnc2c1)/[C@H]1NCC[C@@H]2c3n[nH]nc3[C@H]12 | 3.8 |
| C(=N/c1cnc2cncnc2c1)/[C@H]1NCC[C@H]2c3n[nH]nc3[C@H]12 | 14.8 |

C13H16O2 (±0.2 kcal/mol):

| isomer | ΔH relative to the lowest isomer listed (kcal/mol) |
| --- | --- |
| Cc1ccc(C[C@H](CC=O)[C@@H]2CO2)cc1 | 0.0 |
| Cc1ccc(C[C@H](CC=O)[C@H]2CO2)cc1 | 0.5 |